**Reaction thermochemistry (computed, isolated molecules, 298.15 K, from a machine-learned potential, ±2 kJ/mol)**

{"reaction": "CO[SiH2]F + ClCl = F[SiH2]OCCl + Cl", "type": "chlorination of a saturated carbon", "delta_h_kj_per_mol": -125.0, "delta_g_kj_per_mol": -121.6}
{"reaction": "CO[SiH2]N(C)C + ClCl = CN(C)[SiH2]OCCl + Cl", "type": "chlorination of a saturated carbon", "delta_h_kj_per_mol": -130.9, "delta_g_kj_per_mol": -127.2}
{"reaction": "CO[SiH2]N(C)C + ClCl = CO[SiH2]N(C)CCl + Cl", "type": "chlorination of a saturated carbon", "delta_h_kj_per_mol": -143.5, "delta_g_kj_per_mol": -140.5}